## Calculated isomers (gas phase, 298.15 K)

### C8H8F2O2 (±0.9 kJ/mol)

{"isomer": "O=C(O)/C=C/C=C/C=C/C(F)F", "relative_enthalpy_kj_per_mol": 0.0}
{"isomer": "O=C(O)/C=C/C=C\\C=C\\C(F)F", "relative_enthalpy_kj_per_mol": 4.2}
{"isomer": "O=C(O)/C=C/C=C/C=C\\C(F)F", "relative_enthalpy_kj_per_mol": 6.4}
{"isomer": "O=C(O)/C=C/C=C\\C=C/C(F)F", "relative_enthalpy_kj_per_mol": 13.9}

### C7H9ClO3 (±0.9 kJ/mol)

{"isomer": "C=C(Cl)CO/C=C\\CC(=O)O", "relative_enthalpy_kj_per_mol": 0.0}
{"isomer": "C=C(Cl)CO/C=C/CC(=O)O", "relative_enthalpy_kj_per_mol": 6.3}

### C11H14O2S (±3 kJ/mol)

{"isomer": "CS[C@@H](O)CC(=O)Cc1ccccc1", "relative_enthalpy_kj_per_mol": 0.0}
{"isomer": "COc1ccc(CC(=S)CCO)cc1", "relative_enthalpy_kj_per_mol": 92.0}

### C8H15F2NS (±0.9 kJ/mol)

{"isomer": "CC(C)[C@@H]1CN[C@@](S)(C(F)F)C1", "relative_enthalpy_kj_per_mol": 0.0}
{"isomer": "CC(C)[C@@H]1CN[C@](S)(C(F)F)C1", "relative_enthalpy_kj_per_mol": 5.0}

### C9H16O2 (±0.9 kJ/mol)

{"isomer": "CC(C)[C@@H]1C[C@@H](O)CCC1=O", "relative_enthalpy_kj_per_mol": 0.0}
{"isomer": "CC(C)[C@@H]1C[C@H](O)CCC1=O", "relative_enthalpy_kj_per_mol": 1.5}

### C12H14F3NO (±3 kJ/mol)

{"isomer": "FC(F)(F)O[C@H]1CC[C@@H](c2ccncc2)CC1", "relative_enthalpy_kj_per_mol": 0.0}
{"isomer": "CC(=O)CC[C@@H](N)c1ccc(C(F)(F)F)cc1", "relative_enthalpy_kj_per_mol": 7.1}
{"isomer": "N[C@@](O)(Cc1ccc(C(F)(F)F)cc1)C1CC1", "relative_enthalpy_kj_per_mol": 74.0}
{"isomer": "CC(C)C/C(=N\\O)c1ccc(C(F)(F)F)cc1", "relative_enthalpy_kj_per_mol": 141.1}

### C11H13NO2 (±1 kJ/mol)

{"isomer": "NC[C@@H]1C[C@H](c2ccccc2)C(=O)O1", "relative_enthalpy_kj_per_mol": 0.0}
{"isomer": "NC[C@@H]1C[C@@H](c2ccccc2)C(=O)O1", "relative_enthalpy_kj_per_mol": 1.2}

### C6H7N3O2 (±0.9 kJ/mol)

{"isomer": "N#C[C@@H]1C(=O)NC(=O)[C@H]1CN", "relative_enthalpy_kj_per_mol": 0.0}
{"isomer": "N#C[C@@H]1C(=O)NC(=O)[C@@H]1CN", "relative_enthalpy_kj_per_mol": 4.1}